# Tautomers (computed, isolated molecules, 298.15 K, from a machine-learned potential, ±0.5 kcal/mol)

{"tautomer_a": "CC(=O)CC(C)(C)C(C)(C)C", "tautomer_b": "C=C(O)CC(C)(C)C(C)(C)C", "delta_h_a_to_b_kcal_per_mol": 11.6, "delta_g_a_to_b_kcal_per_mol": 12.1}
{"tautomer_a": "CC(=O)CC(C)(C)C(C)(C)C", "tautomer_b": "CC(O)=CC(C)(C)C(C)(C)C", "delta_h_a_to_b_kcal_per_mol": 10.3, "delta_g_a_to_b_kcal_per_mol": 10.2}
{"tautomer_a": "CC(=O)CC(C)(C)C(F)(F)F", "tautomer_b": "C=C(O)CC(C)(C)C(F)(F)F", "delta_h_a_to_b_kcal_per_mol": 11.7, "delta_g_a_to_b_kcal_per_mol": 12.5}
{"tautomer_a": "CC(=O)CC(C)(C)C(F)(F)F", "tautomer_b": "CC(O)=CC(C)(C)C(F)(F)F", "delta_h_a_to_b_kcal_per_mol": 11.4, "delta_g_a_to_b_kcal_per_mol": 12.2}
{"tautomer_a": "CC(=O)CC(C)(C)CN", "tautomer_b": "C=C(O)CC(C)(C)CN", "delta_h_a_to_b_kcal_per_mol": 8.5, "delta_g_a_to_b_kcal_per_mol": 9.6}
{"tautomer_a": "CC(=O)CC(C)(C)CN", "tautomer_b": "CC(O)=CC(C)(C)CN", "delta_h_a_to_b_kcal_per_mol": 7.2, "delta_g_a_to_b_kcal_per_mol": 7.8}
{"tautomer_a": "CC(=O)CC(C)(C)N", "tautomer_b": "C=C(O)CC(C)(C)N", "delta_h_a_to_b_kcal_per_mol": 8.2, "delta_g_a_to_b_kcal_per_mol": 9.5}
{"tautomer_a": "CC(=O)CC(C)(C)N", "tautomer_b": "CC(O)=CC(C)(C)N", "delta_h_a_to_b_kcal_per_mol": 6.1, "delta_g_a_to_b_kcal_per_mol": 6.9}
{"tautomer_a": "CC(=O)CC(C)(C)O", "tautomer_b": "C=C(O)CC(C)(C)O", "delta_h_a_to_b_kcal_per_mol": 11.3, "delta_g_a_to_b_kcal_per_mol": 11.9}
{"tautomer_a": "CC(=O)CC(C)(C)O", "tautomer_b": "CC(O)=CC(C)(C)O", "delta_h_a_to_b_kcal_per_mol": 9.4, "delta_g_a_to_b_kcal_per_mol": 9.9}
{"tautomer_a": "CC(=O)CC(C)(C)OC(C)=O", "tautomer_b": "CC(=O)OC(C)(C)C=C(C)O", "delta_h_a_to_b_kcal_per_mol": 9.7, "delta_g_a_to_b_kcal_per_mol": 10.1}
{"tautomer_a": "CC(=O)CC(C)(C)OC(C)=O", "tautomer_b": "C=C(O)CC(C)(C)OC(=C)O", "delta_h_a_to_b_kcal_per_mol": 37.0, "delta_g_a_to_b_kcal_per_mol": 38.8}
{"tautomer_a": "CC(=O)CC(C)(C)OC(C)=O", "tautomer_b": "C=C(O)OC(C)(C)CC(C)=O", "delta_h_a_to_b_kcal_per_mol": 24.7, "delta_g_a_to_b_kcal_per_mol": 26.3}
{"tautomer_a": "CC(=O)CC(C)(C)OC(C)=O", "tautomer_b": "C=C(O)CC(C)(C)OC(C)=O", "delta_h_a_to_b_kcal_per_mol": 10.6, "delta_g_a_to_b_kcal_per_mol": 11.2}